**Calculated geometry and vibrations (gas phase, Å, at the energy minimum)**

O=C(Cn1ccnn1)C1CCCCC1, C10H15N3O

29
C10H15N3O
O 0.56 2.73 0.05
C 0.46 1.65 0.59
C 1.35 1.34 1.79
N 1.97 0.04 1.71
C 3.11 -0.31 1.08
C 3.17 -1.67 1.22
N 2.08 -2.08 1.93
N 1.35 -1.04 2.22
C -0.52 0.59 0.14
C -1.83 1.23 -0.34
C -2.81 0.17 -0.82
C -2.19 -0.68 -1.93
C -0.88 -1.31 -1.46
C 0.10 -0.25 -0.98
H 2.11 2.11 1.87
H 0.73 1.34 2.69
H 3.74 0.41 0.60
H 3.91 -2.37 0.88
H -0.72 -0.07 0.99
H -1.60 1.93 -1.15
H -2.27 1.82 0.47
H -3.08 -0.48 0.02
H -3.72 0.64 -1.17
H -2.89 -1.46 -2.24
H -2.00 -0.05 -2.80
H -1.08 -2.01 -0.65
H -0.43 -1.89 -2.27
H 1.02 -0.73 -0.64
H 0.37 0.42 -1.81

Harmonic vibrations (cm^-1): 34, 41, 67, 81, 112, 168, 228, 237, 285, 323, 349, 379, 436, 441, 511, 554, 637, 669, 710, 785, 791, 800, 806, 852, 876, 885, 903, 913, 942, 956, 968, 1038, 1046, 1055, 1069, 1090, 1097, 1116, 1119, 1138, 1176, 1198, 1218, 1268, 1280, 1293, 1304, 1313, 1336, 1352, 1355, 1361, 1370, 1377, 1390, 1394, 1417, 1466, 1488, 1491, 1494, 1499, 1505, 1511, 1531, 1769, 3019, 3022, 3024, 3029, 3037, 3041, 3075, 3077, 3078, 3082, 3087, 3092, 3148, 3275, 3293
Zero-point energy: 155.9 kcal/mol
Entropy at 298.15 K (vibrations below 60 cm^-1 counted as 60): 467.5 J/(mol K)
Rotational constants (GHz): 1.132, 0.496, 0.398

O=C(Cn1ccnn1)c1cncnn1, C7H6N6O

20
C7H6N6O
O 0.09 1.54 -0.32
C -0.01 0.44 0.16
C -0.02 -0.83 -0.67
N 0.32 -0.58 -2.04
C -0.39 0.03 -3.01
C 0.46 0.04 -4.09
N 1.63 -0.54 -3.72
N 1.55 -0.91 -2.48
C -0.16 0.27 1.64
C -0.13 1.38 2.49
N -0.25 1.22 3.80
C -0.41 -0.06 4.18
N -0.46 -1.14 3.41
N -0.33 -0.96 2.10
H -1.00 -1.30 -0.59
H 0.71 -1.54 -0.27
H -1.39 0.39 -2.85
H 0.30 0.43 -5.08
H 0.01 2.38 2.10
H -0.52 -0.24 5.24

Harmonic vibrations (cm^-1): 24, 32, 60, 76, 148, 155, 285, 313, 343, 353, 378, 475, 584, 637, 641, 692, 709, 777, 780, 794, 844, 873, 934, 956, 974, 996, 1020, 1045, 1058, 1090, 1101, 1137, 1141, 1172, 1207, 1278, 1298, 1322, 1354, 1390, 1410, 1444, 1453, 1509, 1537, 1559, 1608, 1778, 3076, 3141, 3203, 3215, 3278, 3297
Zero-point energy: 88.6 kcal/mol
Entropy at 298.15 K (vibrations below 60 cm^-1 counted as 60): 447.1 J/(mol K)
Rotational constants (GHz): 2.606, 0.325, 0.305

O=C(Cn1cncc1CCO)C1CC1, C10H14N2O2

28
C10H14N2O2
O 1.28 -0.00 -1.14
C 0.17 0.47 -1.24
C -0.52 1.15 -0.06
N 0.28 1.19 1.13
C 1.31 2.06 1.34
N 1.90 1.87 2.49
C 1.22 0.82 3.06
C 0.22 0.37 2.24
C -0.76 -0.74 2.42
C -0.30 -2.06 1.80
O -0.14 -1.97 0.40
C -0.61 0.42 -2.49
C -0.58 -0.90 -3.23
C 0.16 0.26 -3.78
H -0.79 2.16 -0.36
H -1.45 0.61 0.13
H 1.57 2.81 0.61
H 1.48 0.44 4.03
H -1.73 -0.48 2.01
H -0.90 -0.89 3.49
H 0.63 -2.38 2.28
H -1.05 -2.83 1.98
H 0.68 -1.51 0.21
H -1.54 0.98 -2.51
H 0.00 -1.68 -2.76
H -1.49 -1.21 -3.71
H 1.23 0.27 -3.68
H -0.25 0.77 -4.65

Harmonic vibrations (cm^-1): 26, 52, 69, 82, 95, 149, 161, 213, 228, 254, 299, 319, 353, 399, 488, 513, 571, 629, 649, 670, 696, 762, 795, 816, 838, 842, 857, 869, 877, 922, 928, 954, 990, 1051, 1057, 1095, 1099, 1105, 1121, 1124, 1142, 1167, 1200, 1215, 1225, 1243, 1243, 1274, 1315, 1362, 1369, 1404, 1408, 1417, 1431, 1446, 1458, 1465, 1483, 1503, 1512, 1533, 1602, 1769, 3032, 3039, 3050, 3088, 3102, 3114, 3155, 3157, 3186, 3246, 3249, 3250, 3261, 3781
Zero-point energy: 147.1 kcal/mol
Entropy at 298.15 K (vibrations below 60 cm^-1 counted as 60): 484.2 J/(mol K)
Rotational constants (GHz): 1.179, 0.491, 0.390